Geometry, computed (gas phase, Å, at the energy minimum)

19
C6H12O
H 2.0070 -0.1110 -1.9222
H -0.0266 1.0370 2.2736
H -0.1358 -1.7084 0.8192
C -0.0346 -0.0454 2.2359
C 0.2686 -0.7099 0.9716
C -1.7603 1.0140 -0.5282
H -0.3450 0.6596 -2.1083
C 1.7170 -0.6667 -1.0311
H -0.6522 -0.5426 2.9733
H -1.4006 2.0053 -0.2499
C 0.5935 0.0450 -0.2872
H -2.1417 0.5346 0.3723
O 1.2442 -0.6479 2.0160
H 2.5914 -0.7794 -0.3925
H -2.5947 1.1426 -1.2156
H -1.0187 -0.8007 -1.4242
C -0.6463 0.1954 -1.1670
H 0.9395 1.0397 0.0105
H 1.3953 -1.6611 -1.3462

Structure: CC[C@H](C)[C@@H]1CO1

18
C6H11N
C -0.2084 -0.9974 0.4968
C -0.9553 -0.0246 -1.6944
H -0.6874 -0.2617 2.4799
H -0.1116 -0.4760 -2.2183
C 1.7829 0.8503 -0.7516
H -1.4514 0.7249 0.2507
H 1.0350 -0.2096 2.0997
H 0.7140 1.6455 0.8427
N 2.7628 0.4308 -1.1996
H 0.2257 2.2292 -0.7401
H -1.0427 -1.6956 0.4064
H 0.2679 -1.7410 2.4717
C 0.5247 1.3397 -0.1854
H -1.7896 -0.7232 -1.7369
C -0.5859 0.2799 -0.2492
H 0.6412 -1.4634 -0.0093
C 0.1205 -0.7872 1.9685
H -1.2424 0.8794 -2.2317

Structure: CC[C@H](C)CC#N

21
C6H14O
H 0.3643 0.2469 1.7913
C -0.4928 -0.1012 -0.1476
H 0.4670 -1.9303 0.4643
H -2.3307 -1.2235 -0.3808
H 2.2108 -2.0208 -1.2504
C 0.1950 0.8102 0.8674
H -1.5209 1.8714 1.6866
H -2.5481 0.3110 0.4510
H -0.6066 0.4595 -1.0791
H -0.2037 -1.9717 -1.1596
H -0.0031 2.7461 1.8204
O 1.5510 -0.3057 -2.2168
C -1.8742 -0.5350 0.3306
C -0.5818 2.0835 1.1782
C 0.3434 -1.3445 -0.4522
H 2.3376 -0.5307 -0.3099
H 1.1788 1.0903 0.4875
C 1.7158 -1.0716 -1.0280
H 2.4139 -0.1625 -2.6066
H -0.8135 2.6261 0.2608
H -1.8021 -1.0475 1.2930

Structure: CC[C@H](C)CCO

17
C5H11F
H -2.5965 -0.9704 -1.1380
H 2.3202 -0.6418 0.3008
H -1.1929 -0.5421 -2.1127
F 2.0963 1.8072 0.8872
H 0.9570 -1.3059 1.2047
H 0.5447 1.1206 1.9591
C -1.0610 0.1029 -0.0521
C 1.2603 -0.8807 0.2455
H 1.1268 -1.6438 -0.5188
H 0.7243 0.7439 -1.0493
H 0.1740 2.3594 0.7372
H -1.0982 -1.8720 -0.9616
H -1.5892 1.0494 -0.1911
C 0.4438 0.3676 -0.0604
H -1.3500 -0.2735 0.9337
C -1.5117 -0.8784 -1.1256
C 0.7518 1.4577 0.9412

Structure: CC[C@H](C)CF

18
C5H12O
H -0.4434 -0.9233 -2.3249
H -1.3398 0.1384 -0.2494
H -0.9366 1.3187 -2.4076
H -0.8393 -2.3007 -0.3941
H -0.5828 -1.7080 1.2422
C -0.2298 -1.6334 0.2156
H 0.6616 1.6867 2.4801
C -0.2972 -0.2009 -0.2999
O -0.0034 1.1029 -2.3682
C 0.5568 0.7556 0.5277
H 1.1808 -0.4337 -1.8433
H 0.0948 0.0245 2.5264
H 1.5834 0.3764 0.5433
C 0.1240 -0.1750 -1.7626
H 0.7987 -1.9990 0.1885
H -0.9747 1.3024 1.9561
H 0.5892 1.7185 0.0173
C 0.0576 0.9498 1.9529

Structure: CC[C@H](C)CO

22
C6H15N
H -0.9266 2.0287 1.0853
C -1.1036 -1.1884 -0.2080
C 1.6959 1.0665 0.8672
N 0.8873 0.2620 -0.0260
H 0.6769 -2.2692 -0.7873
H -1.3677 -0.8800 -1.2227
C 0.8655 0.8494 -1.3517
C -0.4399 -0.0261 0.5264
H 0.0127 -2.7650 0.7610
H 1.8842 0.8867 -1.7361
H -2.2867 0.9120 1.1365
H -2.0503 -1.3963 0.2958
H 0.2748 0.2373 -2.0304
H 2.7116 1.1254 0.4768
C -0.2509 -2.4464 -0.2483
H 1.3260 2.0957 0.9893
C -1.3842 1.1755 0.5856
H 0.4632 1.8728 -1.3692
H -0.7841 -3.2648 -0.7307
H 1.7345 0.5974 1.8495
H -1.6870 1.4877 -0.4143
H -0.2516 -0.3609 1.5514

Structure: CC[C@H](C)N(C)C